**Electron affinities of radicals (calculated, gas phase, 298.15 K, machine-learned potential, ±0.02 eV)**

radical,anion,electron affinity (eV)
[N-]=[N+]=Cc1ccc(C([NH])=O)cc1,[N-]=[N+]=Cc1ccc(C([NH-])=O)cc1,3.092